A relaxed molecule, calculated positions (Å). Atoms in the order of the SMILES, hydrogens last

## CC(C)C[C@H](CO)C1CCC1

Bonds of each atom but hydrogen, with their lengths:
C1: C2 1.525, H12 1.090, H13 1.092, H14 1.090
C2: C1 1.525, C3 1.524, C4 1.528, H15 1.093
C3: C2 1.524, H16 1.091, H17 1.090, H18 1.090
C4: C2 1.528, C5 1.530, H19 1.095, H20 1.093
C5: C4 1.530, C6 1.519, C8 1.516, H21 1.096
C6: C5 1.519, O7 1.425, H22 1.094, H23 1.095
O7: C6 1.425, H24 0.958
C8: C5 1.516, C9 1.546, C11 1.547, H25 1.092
C9: C8 1.546, C10 1.545, H26 1.091, H27 1.088
C10: C9 1.545, C11 1.544, H28 1.089, H29 1.087
C11: C8 1.547, C10 1.544, H30 1.088, H31 1.092

Angles: C1–C2–C3 110°, C1–C2–C4 110°, C3–C2–C4 112°, C2–C4–C5 116°, C4–C5–C6 113°, C4–C5–C8 110°, C6–C5–C8 111°, C5–C6–O7 109°, C5–C8–C9 119°, C5–C8–C11 119°, C9–C8–C11 88°, C8–C9–C10 88°, C9–C10–C11 88°, C8–C11–C10 88°

C5 [C@H]: H21, C6, C8 anticlockwise seen from C4

atom,x (Å),y (Å),z (Å)
C1,1.762,-2.987,-0.190
C2,1.046,-1.815,-0.852
C3,-0.121,-2.317,-1.694
C4,0.598,-0.820,0.217
C5,-0.105,0.443,-0.283
C6,0.725,1.206,-1.301
O7,1.986,1.517,-0.715
C8,-0.474,1.333,0.888
C9,-1.517,0.819,1.907
C10,-2.062,2.261,2.005
C11,-1.389,2.557,0.647
H12,2.609,-2.643,0.403
H13,1.081,-3.523,0.474
H14,2.132,-3.694,-0.933
H15,1.762,-1.314,-1.509
H16,-0.881,-2.772,-1.057
H17,0.211,-3.071,-2.408
H18,-0.597,-1.515,-2.259
H19,-0.077,-1.336,0.908
H20,1.471,-0.515,0.799
H21,-1.036,0.162,-0.789
H22,0.198,2.122,-1.584
H23,0.864,0.603,-2.204
H24,2.485,2.048,-1.337
H25,0.432,1.648,1.409
H26,-2.236,0.159,1.419
H27,-1.158,0.342,2.817
H28,-1.578,2.810,2.811
H29,-3.138,2.395,2.080
H30,-0.921,3.529,0.508
H31,-2.075,2.367,-0.181